**Conformers (computed, isolated molecules, atoms numbered as in the SMILES, hydrogens last, ±0.004 eV)**

C[Si](C)(C)CN(C=O)CC1CCC1

conformer	shape	energy above the lowest (eV)
1	C1-Si2-C5-N6 -21°; Si2-C5-N6-C7 -60°; C5-N6-C7-O8 3°; C5-N6-C9-C10 -74°; N6-C9-C10-C11 75°	0.000
2	C1-Si2-C5-N6 -60°; Si2-C5-N6-C7 -90°; C5-N6-C7-O8 2°; C5-N6-C9-C10 76°; N6-C9-C10-C11 173°	0.008
3	C1-Si2-C5-N6 -27°; Si2-C5-N6-C7 80°; C5-N6-C7-O8 -4°; C5-N6-C9-C10 68°; N6-C9-C10-C11 171°	0.010
4	C1-Si2-C5-N6 180°; Si2-C5-N6-C7 -87°; C5-N6-C7-O8 -2°; C5-N6-C9-C10 90°; N6-C9-C10-C11 62°	0.045
5	C1-Si2-C5-N6 55°; Si2-C5-N6-C7 90°; C5-N6-C7-O8 -179°; C5-N6-C9-C10 -83°; N6-C9-C10-C11 -174°	0.063

N=C(CCO)OCC(F)(F)F

conformer	shape	energy above the lowest (eV)
1	N1-C2-C3-C4 -122°; C2-C3-C4-O5 -76°; C3-C4-O5-H17 56°; N1-C2-O6-C7 0°; C2-O6-C7-C8 -178°	0.000
2	N1-C2-C3-C4 98°; C2-C3-C4-O5 -62°; C3-C4-O5-H17 73°; N1-C2-O6-C7 -9°; C2-O6-C7-C8 -99°	0.002
3	N1-C2-C3-C4 25°; C2-C3-C4-O5 -67°; C3-C4-O5-H17 -178°; N1-C2-O6-C7 2°; C2-O6-C7-C8 179°; hydrogen bond N1-H···O5 2.18 Å	0.005
4	N1-C2-C3-C4 109°; C2-C3-C4-O5 -177°; C3-C4-O5-H17 -73°; N1-C2-O6-C7 0°; C2-O6-C7-C8 -180°	0.055
5	N1-C2-C3-C4 -116°; C2-C3-C4-O5 -178°; C3-C4-O5-H17 -70°; N1-C2-O6-C7 0°; C2-O6-C7-C8 180°	0.069

19
N=C(CCO)OCC(F)(F)F conformer 1, 0.000 eV
N 1.829 0.789 -0.870
C 0.585 0.665 -0.673
C -0.528 1.638 -0.923
C -1.329 1.959 0.341
O -2.216 0.930 0.717
O 0.103 -0.487 -0.135
C 1.079 -1.466 0.167
C 0.330 -2.661 0.698
F -0.487 -3.186 -0.215
F -0.408 -2.349 1.766
F 1.200 -3.606 1.062
H 2.034 1.697 -1.270
H -0.095 2.553 -1.326
H -1.210 1.222 -1.665
H -1.948 2.833 0.149
H -0.643 2.209 1.157
H -1.706 0.123 0.816
H 1.637 -1.753 -0.721
H 1.775 -1.110 0.924

19
N=C(CCO)OCC(F)(F)F conformer 2, 0.002 eV
N -1.570 -0.901 -0.579
C -0.973 0.199 -0.396
C -1.288 1.285 0.584
C -0.391 1.141 1.814
O -0.613 -0.079 2.493
O 0.172 0.502 -1.069
C 0.767 -0.538 -1.818
C 1.903 -1.126 -1.014
F 2.453 -2.148 -1.671
F 1.488 -1.577 0.176
F 2.862 -0.228 -0.779
H -2.391 -0.952 0.013
H -1.113 2.255 0.120
H -2.331 1.212 0.886
H -0.626 1.930 2.524
H 0.656 1.245 1.521
H -0.239 -0.792 1.969
H 0.051 -1.322 -2.050
H 1.181 -0.105 -2.725

19
N=C(CCO)OCC(F)(F)F conformer 3, 0.005 eV
N 0.321 -1.384 -0.526
C 0.262 -0.214 -0.051
C 1.362 0.788 0.171
C 2.558 0.606 -0.736
O 3.197 -0.620 -0.396
O -0.922 0.302 0.365
C -2.015 -0.587 0.266
C -3.223 0.149 0.785
F -4.291 -0.655 0.718
F -3.078 0.525 2.056
F -3.493 1.242 0.070
H 1.286 -1.614 -0.744
H 0.946 1.785 0.028
H 1.683 0.722 1.212
H 2.238 0.596 -1.781
H 3.242 1.445 -0.593
H 3.976 -0.722 -0.945
H -1.854 -1.481 0.866
H -2.194 -0.884 -0.765

19
N=C(CCO)OCC(F)(F)F conformer 4, 0.055 eV
N -1.772 -1.097 -0.290
C -0.877 -0.376 0.243
C -0.443 -0.302 1.675
C 0.939 -0.922 1.872
O 1.323 -0.911 3.234
O -0.134 0.461 -0.519
C -0.442 0.443 -1.898
C 0.491 1.424 -2.559
F 0.332 2.662 -2.091
F 1.771 1.090 -2.390
F 0.247 1.450 -3.873
H -2.231 -1.663 0.415
H -1.163 -0.822 2.303
H -0.414 0.746 1.978
H 0.918 -1.969 1.575
H 1.671 -0.408 1.247
H 1.545 -0.011 3.479
H -0.289 -0.545 -2.326
H -1.471 0.750 -2.076

C=C[C@H]1CCCN(P(C)C)CC1

conformer	shape	energy above the lowest (eV)
1	C1-C2-C3-C4 119°; C6-N7-P8-C9 -104°	0.000
2	C1-C2-C3-C4 -8°; C6-N7-P8-C9 54°	0.014
3	C1-C2-C3-C4 -131°; C6-N7-P8-C9 45°	0.037
4	C1-C2-C3-C4 -132°; C6-N7-P8-C9 -155°	0.045
5	C1-C2-C3-C4 121°; C6-N7-P8-C9 42°	0.069

CC(=O)O[C@H]1CCC[C@@H](C=O)O1

conformer	shape	energy above the lowest (eV)
1	C1-C2-O4-C5 175°; C2-O4-C5-C6 159°; C8-C9-C10-O11 -44°; O4 on C5 equatorial; C10 on C9 equatorial	0.000
2	C1-C2-O4-C5 178°; C2-O4-C5-C6 87°; C8-C9-C10-O11 -49°; O4 on C5 equatorial; C10 on C9 equatorial	0.046
3	C1-C2-O4-C5 174°; C2-O4-C5-C6 161°; C8-C9-C10-O11 134°; O4 on C5 axial; C10 on C9 axial	0.080
4	C1-C2-O4-C5 174°; C2-O4-C5-C6 159°; C8-C9-C10-O11 118°; O4 on C5 equatorial; C10 on C9 equatorial	0.109
5	C1-C2-O4-C5 179°; C2-O4-C5-C6 86°; C8-C9-C10-O11 120°; O4 on C5 equatorial; C10 on C9 equatorial	0.153

O=Cc1cc(O)ccn1

conformer	shape	energy above the lowest (eV)
1	O1-C2-C3-C4 0°; C4-C5-O6-H12 0°	0.000
2	O1-C2-C3-C4 0°; C4-C5-O6-H12 180°	0.029
3	O1-C2-C3-C4 179°; C4-C5-O6-H12 -180°	0.212
4	O1-C2-C3-C4 -180°; C4-C5-O6-H12 -1°	0.220

14
O=Cc1cc(O)ccn1 conformer 1, 0.000 eV
O 0.747 -2.879 1.214
C 0.122 -1.919 1.600
C -0.065 -0.683 0.793
C 0.494 -0.590 -0.476
C 0.295 0.584 -1.186
O 0.788 0.796 -2.427
C -0.449 1.603 -0.598
C -0.961 1.399 0.674
N -0.783 0.278 1.379
H -0.360 -1.887 2.589
H 1.061 -1.424 -0.869
H 1.274 0.018 -2.713
H -0.617 2.528 -1.130
H -1.543 2.176 1.151

14
O=Cc1cc(O)ccn1 conformer 2, 0.029 eV
O 1.966 -2.676 0.036
C 0.783 -2.460 0.157
C 0.184 -1.098 0.090
C 0.991 0.011 -0.114
C 0.377 1.254 -0.170
O 1.155 2.342 -0.368
C -1.004 1.324 -0.018
C -1.712 0.146 0.182
N -1.146 -1.059 0.239
H 0.050 -3.263 0.327
H 2.059 -0.102 -0.225
H 0.607 3.130 -0.386
H -1.523 2.273 -0.055
H -2.787 0.178 0.303

14
O=Cc1cc(O)ccn1 conformer 3, 0.212 eV
O -2.615 2.283 -0.568
C -1.931 1.395 -1.008
C -0.842 0.704 -0.256
C -0.153 -0.310 -0.905
C 0.863 -0.965 -0.215
O 1.529 -1.953 -0.854
C 1.137 -0.569 1.085
C 0.380 0.464 1.636
N -0.595 1.102 0.999
H -2.073 1.021 -2.039
H -0.393 -0.594 -1.921
H 2.196 -2.320 -0.268
H 1.918 -1.044 1.664
H 0.579 0.788 2.650

14
O=Cc1cc(O)ccn1 conformer 4, 0.220 eV
O 2.433 0.323 2.431
C 1.366 -0.119 2.093
C 0.738 0.092 0.754
C -0.504 -0.491 0.526
C -1.103 -0.305 -0.716
O -2.306 -0.827 -1.046
C -0.432 0.453 -1.664
C 0.806 0.988 -1.324
N 1.401 0.824 -0.145
H 0.758 -0.735 2.782
H -0.985 -1.073 1.302
H -2.649 -1.334 -0.306
H -0.868 0.618 -2.638
H 1.346 1.583 -2.049

CCO[C@]1(CCO)CCC[C@H]1C(=O)Nc1nccnc1C(N)=O

conformer	shape	energy above the lowest (eV)
1	C1-C2-O3-C4 -165°; C2-O3-C4-C5 179°; O3-C4-C5-C6 -59°; C4-C5-C6-O7 75°; C5-C6-O7-H33 -45°; hydrogen bond O7-H···O3 1.95 Å; hydrogen bond N14-H···O23 1.83 Å	0.000
2	C1-C2-O3-C4 -168°; C2-O3-C4-C5 76°; O3-C4-C5-C6 56°; C4-C5-C6-O7 -65°; C5-C6-O7-H33 49°; hydrogen bond O7-H···O3 1.96 Å; hydrogen bond N14-H···O23 1.84 Å	0.020
3	C1-C2-O3-C4 170°; C2-O3-C4-C5 67°; O3-C4-C5-C6 -170°; C4-C5-C6-O7 -62°; C5-C6-O7-H33 -30°; hydrogen bond O7-H···O13 1.88 Å; hydrogen bond N14-H···O23 1.88 Å	0.095
4	C1-C2-O3-C4 168°; C2-O3-C4-C5 -69°; O3-C4-C5-C6 -60°; C4-C5-C6-O7 61°; C5-C6-O7-H33 -45°; hydrogen bond O7-H···O3 1.97 Å; hydrogen bond N14-H···O23 1.82 Å	0.112
5	C1-C2-O3-C4 177°; C2-O3-C4-C5 164°; O3-C4-C5-C6 -69°; C4-C5-C6-O7 -81°; C5-C6-O7-H33 -67°; hydrogen bond N14-H···O23 1.84 Å	0.123